## Calculated reaction energies (isolated molecules, 298.15 K, ±3 kJ/mol)

reaction: heat of reaction (kJ/mol)
- CSc1cnc(S)cn1 + hydrogen peroxide, OO ⇌ CS(=O)c1cnc(S)cn1 + water, O: -201
- CSc1cnc(S)cn1 + nitric acid, O[N+](=O)[O-] ⇌ CSc1cnc(S)c([N+](=O)[O-])n1 + water, O: -103
- CSc1cnc(S)cn1 + chlorine, ClCl ⇌ CSc1cnc(S)c(Cl)n1 + hydrogen chloride, Cl: -127
- CSc1cnc(S)cn1 + chlorine, ClCl ⇌ Sc1cnc(SCCl)cn1 + hydrogen chloride, Cl: -107